Tautomers, computed (gas phase, 298.15 K, from a machine-learned potential, ±2 kJ/mol):

tautomer A	tautomer B	ΔH (A to B) (kJ/mol)	ΔG (A to B) (kJ/mol)
C=C(O)C=NC(O)=CC(C)C	CC(=O)C=NC(=O)CC(C)C	-70	-75
CC(=O)C=NC(O)=CC(C)C	CC(=O)C=NC(=O)CC(C)C	-49	-50
CC(=O)CN=C(O)C=C(C)C	CC(=O)C=NC(=O)CC(C)C	-18	-22
C=C(O)CNC(=O)C=C(C)C	CC(=O)C=NC(=O)CC(C)C	-6	-11
C=CC(OC(O)=CC1CO1)c1ccccc1	C=CC(OC(=O)CC1CO1)c1ccccc1	-87	-90
C=C(O)Oc1cc2cccc(C3CC3)c2[nH]1	CC(=O)Oc1cc2cccc(C3CC3)c2[nH]1	-110	-112
OC(O)=C1C=c2cccc(Cl)c2=N1	O=C(O)c1cc2cccc(Cl)c2[nH]1	-137	-138
O=C(O)C1C=c2cccc(Cl)c2=N1	O=C(O)c1cc2cccc(Cl)c2[nH]1	-145	-144